# Calculated electron affinities of radicals (gas phase, 298.15 K, ±1.9 kJ/mol)

radical           anion              electron affinity (kJ/mol)
CC#CCC([O])(O)OC  CC#CCC([O-])(O)OC  307
CC#CCC([O])OC     CC#CCC([O-])OC     244
CCC(C)([O])OC     CCC(C)([O-])OC     233
CCCC(O)([S])OC    CCCC(O)([S-])OC    263